Distorted molecules, calculated positions (pm) and forces (nN, ±0.014). Atoms in the order of the SMILES, hydrogens last

# N[C@](O)(C[C@H]1CO1)Oc1ccccc1

Energy above the relaxed shape: 1131 zJ

| atom | x (pm) | y (pm) | z (pm) | Fx (nN) | Fy (nN) | Fz (nN) |
| --- | --- | --- | --- | --- | --- | --- |
| N1 | 209.7 | 101.3 | 135.6 | 14.744 | 0.383 | -6.143 |
| C2 | 122.4 | 12.9 | 70.1 | -3.133 | -1.514 | 0.144 |
| O3 | 127.3 | -119.9 | 122.5 | 5.430 | 5.647 | 7.672 |
| C4 | 114.1 | -10.7 | -80.1 | -1.169 | 14.892 | 1.556 |
| C5 | 238.4 | -43.2 | -137.7 | 0.166 | -10.994 | 2.460 |
| C6 | 292.2 | -5.1 | -263.3 | 4.086 | -3.468 | 0.941 |
| O7 | 356.3 | 26.2 | -131.9 | 0.012 | 2.346 | -0.609 |
| O8 | 19.4 | 89.0 | 119.7 | -13.086 | -3.576 | -1.403 |
| C9 | -117.6 | 30.9 | 90.0 | -2.612 | 2.552 | -0.510 |
| C10 | -228.0 | 139.2 | 59.9 | 9.371 | -3.189 | 4.176 |
| C11 | -348.6 | 94.3 | 45.4 | -7.263 | -7.803 | -4.271 |
| C12 | -388.1 | -49.2 | 15.5 | 4.705 | 0.477 | 3.738 |
| C13 | -291.7 | -145.3 | 51.3 | 0.729 | 3.497 | -0.101 |
| C14 | -156.1 | -107.2 | 92.8 | -6.672 | 9.794 | -3.251 |
| H15 | 310.9 | 89.8 | 57.3 | -4.699 | 0.831 | 5.391 |
| H16 | 195.7 | 204.6 | 120.5 | -0.933 | -2.868 | 0.043 |
| H17 | 183.5 | -77.2 | 220.2 | -3.704 | -3.971 | -5.715 |
| H18 | 30.1 | -54.9 | -115.8 | -3.228 | -3.758 | -0.936 |
| H19 | 77.7 | 107.3 | -110.3 | 1.861 | -3.910 | 0.380 |
| H20 | 239.6 | -159.5 | -88.5 | 1.863 | 3.717 | -3.169 |
| H21 | 359.8 | -73.0 | -316.7 | -1.142 | 0.450 | -0.034 |
| H22 | 249.3 | 73.3 | -313.2 | -1.212 | 3.110 | -1.730 |
| H23 | -202.1 | 238.6 | 91.4 | 0.023 | 0.618 | -0.697 |
| H24 | -440.6 | 140.0 | 28.0 | -1.317 | 3.812 | 0.316 |
| H25 | -491.6 | -82.3 | -1.6 | 0.986 | 0.982 | -0.129 |
| H26 | -320.2 | -247.3 | 52.1 | 0.126 | -1.455 | -0.104 |
| H27 | -84.1 | -168.7 | 110.6 | 6.066 | -6.598 | 1.984 |

# O=[N+]([O-])C1=CCCS1(=O)=O

Energy above the relaxed shape: 59 zJ

| atom | x (pm) | y (pm) | z (pm) | Fx (nN) | Fy (nN) | Fz (nN) |
| --- | --- | --- | --- | --- | --- | --- |
| O1 | -45.6 | 292.2 | -83.8 | -0.012 | 0.018 | -0.005 |
| N2 | -10.0 | 191.3 | -142.5 | 0.025 | 0.019 | -0.045 |
| O3 | 18.4 | 182.6 | -261.0 | -0.007 | 0.010 | 0.033 |
| C4 | -1.8 | 71.0 | -62.8 | -0.002 | -0.081 | -0.020 |
| C5 | 16.5 | -51.3 | -110.8 | -0.117 | 0.154 | 0.029 |
| C6 | 12.1 | -160.6 | -7.9 | -7.397 | 6.421 | 1.410 |
| C7 | 23.4 | -95.5 | 130.2 | -0.119 | 0.045 | 0.076 |
| S8 | -30.4 | 74.5 | 112.8 | -0.116 | -0.026 | -0.007 |
| O9 | 60.6 | 162.4 | 178.4 | 0.040 | 0.038 | 0.024 |
| O10 | -171.1 | 83.6 | 136.0 | 0.077 | -0.012 | -0.013 |
| H11 | 29.6 | -70.4 | -216.3 | 0.017 | -0.004 | 0.002 |
| H12 | -81.9 | -215.1 | -18.8 | -0.105 | 0.148 | 0.042 |
| H13 | 83.0 | -223.4 | -22.1 | 7.680 | -6.743 | -1.483 |
| H14 | 126.6 | -91.0 | 164.1 | 0.010 | -0.014 | -0.024 |
| H15 | -39.1 | -141.6 | 206.2 | 0.026 | 0.028 | -0.022 |

# CC(=O)Cc1ncccc1[Si](C)(C)C

Energy above the relaxed shape: 482 zJ

| atom | x (pm) | y (pm) | z (pm) | Fx (nN) | Fy (nN) | Fz (nN) |
| --- | --- | --- | --- | --- | --- | --- |
| C1 | 3.0 | -112.4 | -318.2 | 0.004 | 0.099 | 0.015 |
| C2 | 121.8 | -83.1 | -230.9 | -0.005 | -0.039 | -0.030 |
| O3 | 216.5 | -158.2 | -223.8 | -0.010 | 0.012 | 0.012 |
| C4 | 122.1 | 47.4 | -151.8 | 0.115 | -0.110 | 0.276 |
| C5 | -12.9 | 92.0 | -102.1 | 3.710 | -1.742 | 0.132 |
| N6 | -84.2 | 161.2 | -192.2 | 8.729 | -4.048 | 0.439 |
| C7 | -190.4 | 184.8 | -135.6 | -11.567 | 12.903 | -18.714 |
| C8 | -263.6 | 175.5 | -34.5 | -3.242 | -3.496 | 11.891 |
| C9 | -188.4 | 104.7 | 58.2 | -0.414 | -0.881 | 2.652 |
| C10 | -59.3 | 60.4 | 27.1 | 0.084 | -0.092 | 0.075 |
| Si11 | 39.6 | -32.5 | 158.5 | 0.035 | -0.012 | 0.000 |
| C12 | 93.4 | -200.2 | 97.1 | 0.036 | 0.011 | 0.066 |
| C13 | 187.3 | 68.8 | 212.1 | -0.007 | -0.018 | 0.015 |
| C14 | -71.7 | -55.9 | 306.8 | -0.011 | 0.000 | -0.026 |
| H15 | -83.9 | -132.0 | -255.2 | -0.009 | -0.019 | 0.009 |
| H16 | -21.9 | -25.5 | -379.0 | 0.009 | -0.049 | 0.000 |
| H17 | 24.0 | -199.2 | -379.8 | -0.006 | -0.011 | -0.029 |
| H18 | 194.7 | 36.1 | -71.8 | 0.053 | -0.021 | -0.034 |
| H19 | 158.9 | 123.9 | -220.5 | 0.001 | 0.024 | -0.019 |
| H20 | -260.8 | 257.2 | -233.6 | 2.036 | -2.576 | 3.970 |
| H21 | -363.2 | 210.2 | -11.5 | 0.313 | 0.232 | -0.912 |
| H22 | -230.6 | 83.9 | 155.6 | 0.175 | -0.184 | 0.288 |
| H23 | 134.9 | -257.6 | 180.3 | -0.005 | 0.029 | -0.037 |
| H24 | 8.8 | -256.4 | 57.5 | -0.033 | -0.025 | -0.019 |
| H25 | 169.5 | -194.9 | 19.3 | 0.004 | -0.008 | -0.002 |
| H26 | 156.2 | 168.1 | 244.8 | -0.002 | 0.006 | 0.015 |
| H27 | 261.3 | 81.4 | 133.1 | 0.014 | 0.003 | -0.014 |
| H28 | 237.1 | 20.0 | 296.1 | -0.015 | 0.010 | -0.022 |
| H29 | -161.1 | -113.4 | 282.2 | 0.001 | -0.005 | 0.007 |
| H30 | -103.2 | 39.1 | 350.1 | -0.003 | 0.013 | 0.008 |
| H31 | -17.5 | -110.7 | 384.1 | 0.011 | -0.006 | -0.009 |

# O=C(O)C/C(=N/O)c1ccc([N+](=O)[O-])cc1

Energy above the relaxed shape: 56 zJ

| atom | x (pm) | y (pm) | z (pm) | Fx (nN) | Fy (nN) | Fz (nN) |
| --- | --- | --- | --- | --- | --- | --- |
| O1 | 191.6 | 14.9 | 217.8 | -0.041 | 0.012 | 0.050 |
| C2 | 265.0 | -14.0 | 127.3 | 0.061 | 0.009 | -0.055 |
| O3 | 389.3 | 35.9 | 114.0 | -0.016 | -0.018 | -0.009 |
| C4 | 232.9 | -110.3 | 15.7 | -0.029 | -0.043 | 0.061 |
| C5 | 88.2 | -149.1 | 16.9 | 0.079 | 0.026 | -0.009 |
| N6 | 64.8 | -271.3 | 47.0 | -0.031 | -0.056 | -0.001 |
| O7 | -71.5 | -301.4 | 45.3 | -0.005 | 0.027 | -0.002 |
| C8 | -14.1 | -46.8 | -14.9 | -0.008 | 0.014 | -0.017 |
| C9 | -116.7 | -18.0 | 75.3 | 0.005 | -0.007 | -0.003 |
| C10 | -210.0 | 80.2 | 46.1 | 0.006 | -0.055 | 0.088 |
| C11 | -199.4 | 148.2 | -74.3 | -0.689 | 0.341 | 0.318 |
| N12 | -298.3 | 252.2 | -105.8 | -4.385 | 1.221 | 3.569 |
| O13 | -284.8 | 313.0 | -211.1 | -0.642 | -0.404 | 1.362 |
| O14 | -396.7 | 273.5 | -16.9 | 5.714 | -1.195 | -5.214 |
| C15 | -98.9 | 122.1 | -165.8 | 0.008 | 0.093 | -0.130 |
| C16 | -5.5 | 24.2 | -134.7 | -0.009 | 0.001 | 0.006 |
| H17 | 403.7 | 94.3 | 189.5 | -0.001 | 0.005 | 0.008 |
| H18 | 261.5 | -64.0 | -78.7 | 0.011 | 0.018 | -0.043 |
| H19 | 294.6 | -199.2 | 28.5 | -0.016 | 0.020 | 0.001 |
| H20 | -71.8 | -394.9 | 67.0 | 0.010 | -0.015 | 0.002 |
| H21 | -122.3 | -72.0 | 168.5 | -0.002 | -0.001 | 0.005 |
| H22 | -289.7 | 104.7 | 114.4 | -0.021 | 0.030 | -0.020 |
| H23 | -94.6 | 177.5 | -258.3 | 0.014 | -0.035 | 0.030 |
| H24 | 73.6 | 2.2 | -205.1 | -0.012 | 0.010 | 0.000 |